Proton affinities (computed, gas phase, 298.15 K, from a machine-learned potential, ±1.9 kJ/mol)

CNc1nnc(F)o1

ion formed         atom  proton affinity (kJ/mol)
CNc1[nH+]nc(F)o1   N     893.2
CNc1n[nH+]c(F)o1   N     865.9
C[NH2+]c1nnc(F)o1  N     788.0

CNc1nnc(F)s1

ion formed         atom  proton affinity (kJ/mol)
CNc1[nH+]nc(F)s1   N     910.5
CNc1n[nH+]c(F)s1   N     885.9
C[NH2+]c1nnc(F)s1  N     820.3

CNc1nnc(NO)o1

ion formed          atom  proton affinity (kJ/mol)
CNc1n[nH+]c(NO)o1   N     931.6
CNc1[nH+]nc(NO)o1   N     930.9
C[NH2+]c1nnc(NO)o1  N     821.1
CNc1nnc([NH2+]O)o1  N     803.9

CNc1nnc(S)[nH]1

ion formed            atom  proton affinity (kJ/mol)
CNc1[nH]c(S)n[nH+]1   N     964.3
CNc1n[nH+]c(S)[nH]1   N     953.8
C[NH2+]c1nnc(S)[nH]1  N     842.0
CNc1nnc([SH2+])[nH]1  S     753.7

CNc1nncc(O)n1

ion formed          atom  proton affinity (kJ/mol)
CNc1nc(O)cn[nH+]1   N     947.2
CNc1n[nH+]cc(O)n1   N     922.5
CNc1nncc(O)[nH+]1   N     859.5
C[NH2+]c1nncc(O)n1  N     854.5
CNc1nncc([OH2+])n1  O     698.1

CNc1nocc1Cl

ion formed        atom  proton affinity (kJ/mol)
CNc1[nH+]occ1Cl   N     891.1
C[NH2+]c1nocc1Cl  N     844.8

CNc1nsc(S)n1

ion formed         atom  proton affinity (kJ/mol)
CNc1nc(S)s[nH+]1   N     909.2
CNc1nsc(S)[nH+]1   N     891.9
C[NH2+]c1nsc(S)n1  N     868.5
CNc1nsc([SH2+])n1  S     739.4

CNc1onnc1F

ion formed       atom  proton affinity (kJ/mol)
CNc1o[nH+]nc1F   N     846.7
CNc1on[nH+]c1F   N     819.6
C[NH2+]c1onnc1F  N     789.9